## Interaction energies, calculated (isolated molecules, molecules kept rigid in the shapes that they have in contact, zero with the same shapes far apart, ±0.1 kcal/mol)

### O[C@@H](S)CF and Nc1ccccc1, S···C

distance (Å)  interaction energy (kcal/mol)
3.52          -3.7
3.72          -6.9
3.92          -7.7
4.12          -7.2
4.32          -6.4
4.62          -5.0
4.92          -3.8
5.42          -2.3
5.92          -1.5
6.92          -0.7
7.92          -0.4
9.92          -0.1

### NS(=O)(=O)CBr and c1ccncc1, H···N

distance (Å)  interaction energy (kcal/mol)
1.57          -6.0
1.77          -10.8
1.97          -11.9
2.17          -11.3
2.37          -10.0
2.67          -7.9
2.97          -6.1
3.47          -3.9
3.97          -2.6
4.97          -1.2
5.97          -0.7
7.97          -0.3

### C#C[C@@H](C)N=O and Nc1ccccc1, O···N

distance (Å)  interaction energy (kcal/mol)
2.66          -2.6
2.86          -4.9
3.06          -5.4
3.26          -5.1
3.46          -4.5
3.76          -3.5
4.06          -2.7
4.56          -1.7
5.06          -1.1
6.06          -0.5
7.06          -0.3
9.06          -0.1

### CSC=O and C#N, O···H

distance (Å)  interaction energy (kcal/mol)
1.64          -2.1
1.84          -5.0
2.04          -5.6
2.24          -5.3
2.44          -4.6
2.74          -3.6
3.04          -2.7
3.54          -1.7
4.04          -1.1
5.04          -0.6
6.04          -0.3
8.04          -0.1

### CC(C)(C)C[SiH3] and c1cnc[nH]1, Si···N

distance (Å)  interaction energy (kcal/mol)
3.12          -2.4
3.32          -4.2
3.52          -4.6
3.72          -4.3
3.92          -3.8
4.22          -3.0
4.52          -2.3
5.02          -1.4
5.52          -0.9
6.52          -0.4
7.52          -0.2
9.52          -0.1

### OB(O)CO[SiH3] and CBr, H···Br

distance (Å)  interaction energy (kcal/mol)
2.16          -2.1
2.36          -4.4
2.56          -4.8
2.76          -4.6
2.96          -4.0
3.26          -3.1
3.56          -2.3
4.06          -1.4
4.56          -0.9
5.56          -0.4
6.56          -0.2
8.56          -0.1